Geometry (calculated, gas phase, Å, at the energy minimum)

N#Cc1cccc(C(=O)OCC(N)=O)c1, C10H8N2O3

23
N#Cc1cccc(C(=O)OCC(N)=O)c1 C10H8N2O3
H 3.74 0.42 2.60
C -0.57 -0.52 -0.42
C 1.75 0.43 -0.14
O -2.93 1.35 -3.51
C 0.65 -0.24 0.39
N 1.80 -1.22 4.97
C 1.78 -0.87 3.87
C 0.65 -0.67 1.71
H 3.72 1.18 0.25
C 2.86 0.66 0.65
H 1.73 0.75 -1.17
O -1.55 -1.08 0.01
C -1.55 -0.36 -2.57
N -3.25 0.86 -1.32
C 2.88 0.24 1.98
H -4.00 1.52 -1.25
C 1.77 -0.43 2.50
H -1.13 -0.34 -3.56
O -0.46 -0.07 -1.68
H -0.21 -1.19 2.11
C -2.64 0.71 -2.52
H -1.96 -1.34 -2.33
H -3.07 0.22 -0.57

Rotational constants (GHz): 1.574, 0.270, 0.243

N#Cc1cccc(C(=O)OCC2CC2)c1, C12H11NO2

26
N#Cc1cccc(C(=O)OCC2CC2)c1 C12H11NO2
H 0.74 0.36 2.94
O -0.38 -0.95 -0.60
H 1.86 -0.26 -1.13
H 3.01 1.25 3.44
C 3.71 1.00 1.43
H -4.41 -1.28 -0.87
C -3.25 0.60 -0.70
C 1.17 0.00 0.89
H -4.61 -0.17 -2.29
H -1.50 -2.26 -1.64
C -2.51 -0.37 -1.58
C 2.76 0.92 2.44
C -4.01 -0.46 -1.45
H -3.14 0.49 0.36
O -1.06 -0.55 1.51
H 4.70 1.39 1.63
H -3.34 1.62 -1.05
C -1.69 -1.44 -0.95
C 4.35 0.65 -0.91
C 2.11 0.07 -0.13
C 1.49 0.43 2.17
H -2.17 -1.82 -0.05
C -0.21 -0.52 0.65
C 3.38 0.57 0.14
H -2.13 0.01 -2.52
N 5.14 0.71 -1.75

Rotational constants (GHz): 1.239, 0.295, 0.254

N#Cc1cccc(C(=O)OCCN)c1, C10H10N2O2

24
N#Cc1cccc(C(=O)OCCN)c1 C10H10N2O2
C 0.21 2.32 3.00
O -0.65 -0.67 -0.92
N -2.64 0.57 -2.53
C -1.25 -1.36 -2.04
H -3.15 -1.40 -2.96
C 0.41 0.67 1.20
H 3.05 -1.25 0.31
C 0.61 -1.01 -0.66
C 2.49 -0.52 0.88
C -2.66 -0.84 -2.16
C 1.17 -0.26 0.50
C 3.05 0.16 1.95
N -0.42 3.10 3.58
C 2.30 1.10 2.65
H -0.61 0.87 0.92
H -3.58 0.92 -2.67
O 1.23 -1.84 -1.28
H 2.73 1.63 3.49
H 4.07 -0.04 2.24
H -0.67 -1.15 -2.93
H -2.23 1.12 -1.78
H -1.23 -2.43 -1.84
C 0.98 1.35 2.28
H -3.20 -1.05 -1.23

Rotational constants (GHz): 1.023, 0.403, 0.296

N#Cc1cccc(C(=O)OCCO)c1, C10H9NO3

23
N#Cc1cccc(C(=O)OCCO)c1 C10H9NO3
C -3.24 0.99 1.31
C 0.66 -0.03 -0.56
H -3.93 1.16 2.13
C -0.49 0.78 -0.07
O -0.80 0.51 1.20
H 0.54 0.86 -2.49
H -1.75 1.07 2.86
H 3.63 -2.08 -1.95
N 3.61 -3.38 1.27
C 2.79 -1.50 -1.57
C -1.84 1.31 1.81
O -1.07 1.59 -0.76
C 1.31 -0.95 0.27
H 1.00 -1.08 1.29
H -1.62 2.37 1.65
H -3.28 -0.08 1.05
H -2.95 1.86 -0.38
H 2.45 -0.45 -3.40
C 2.38 -1.68 -0.25
C 3.06 -2.62 0.59
C 2.13 -0.59 -2.38
C 1.07 0.14 -1.88
O -3.67 1.80 0.25

Rotational constants (GHz): 1.492, 0.343, 0.287